# Geometry, computed (isolated molecules, Å, at the energy minimum)

13
C4H6Cl2S
H -0.741 0.473 2.048
H 0.210 1.936 1.680
Cl 1.609 -2.236 0.309
H -1.549 2.046 1.891
H -0.677 -1.610 0.258
C -0.736 1.426 1.523
Cl 1.938 0.891 -0.480
H 1.026 -1.101 -2.285
H -0.799 -0.930 -2.180
C 0.233 -1.322 -0.246
C 0.157 -0.891 -1.680
S -1.025 1.178 -0.236
C 0.354 0.139 -0.602

Structure: CS[C@]1(Cl)C[C@H]1Cl

13
C4H6Cl2S
Cl 0.238 -2.193 -0.307
C 0.541 -0.478 0.024
C 1.872 0.058 -0.428
H -2.117 0.627 0.293
C -1.871 0.023 1.164
C 0.639 0.366 -1.221
H 2.283 0.860 0.168
H 2.578 -0.641 -0.848
Cl 0.003 1.990 -1.259
S -0.113 0.143 1.532
H 0.493 -0.150 -2.156
H -2.395 0.410 2.034
H -2.152 -1.015 1.004

Structure: CS[C@]1(Cl)C[C@@H]1Cl

42
C14H18ClF4N3OS
H 0.544 -3.628 0.926
H -2.454 -0.609 0.194
C 0.667 -0.720 -0.928
F -0.635 2.389 -3.207
H 2.370 -2.159 0.074
H -2.874 -2.329 0.252
N -0.079 0.088 -1.660
H 2.795 2.207 0.741
C 0.656 1.544 0.822
C 2.076 1.667 1.339
C -1.173 -2.003 2.262
C -2.098 -1.614 -0.023
F -0.302 1.238 -5.000
C 1.235 -0.493 -3.543
S 0.952 4.202 1.703
C -0.307 -3.307 0.329
C -0.832 -1.941 0.770
H -1.807 -2.871 2.441
H 1.454 -0.409 -4.598
O 2.576 -2.227 -0.869
C -0.680 1.156 -3.721
Cl 0.431 1.936 3.580
H 2.453 0.837 1.916
H -1.255 3.873 0.803
H -0.019 -3.313 -0.723
H -1.732 -1.128 2.594
N -0.143 0.382 1.055
N 2.009 -1.304 -2.824
C -0.828 4.456 1.617
H 0.432 2.059 -0.102
H -0.483 0.321 2.002
F -1.956 0.766 -3.701
C 0.974 2.461 1.974
H -1.294 4.188 2.561
H -0.985 5.515 1.425
F 1.434 -1.332 1.243
C 0.240 -0.850 0.531
C 1.752 -1.417 -1.531
H -1.101 -4.044 0.453
H -0.277 -2.106 2.874
H -1.935 -1.691 -1.096
C 0.202 0.210 -2.956

Structure: CS[C@]1(Cl)C[C@H]1N[C@](F)(c1nc(C(F)(F)F)cnc1O)C(C)(C)C

42
C14H18ClF4N3OS
C -2.763 -1.347 2.471
C 0.553 -0.661 -0.684
H -4.246 0.371 -1.293
H -2.498 -0.592 3.207
C 1.757 2.119 -1.225
F 1.102 -4.281 1.136
H -3.558 2.041 -0.996
H 2.935 0.180 0.278
C 1.318 1.642 0.159
C 0.161 0.613 0.063
F 3.054 -3.391 1.007
H -3.177 -2.217 2.977
C 0.858 2.844 0.990
H 1.713 3.496 1.163
C 1.466 -2.740 -0.597
F 2.446 -4.864 -0.444
C 2.021 -3.825 0.283
N -1.004 1.191 -0.565
O -0.141 0.120 -2.865
H 2.575 2.829 -1.104
H 3.284 1.745 1.007
H -2.047 -0.647 -0.669
Cl -2.902 2.020 1.729
C 0.420 -0.808 -2.093
H -0.513 0.802 -2.264
H 2.122 1.299 -1.843
H 0.461 2.533 1.954
F -0.152 0.232 1.364
H -1.883 -1.636 1.902
H -1.165 2.122 -0.202
C -3.217 0.639 0.667
C 2.509 0.992 0.865
H 2.227 0.595 1.838
H 0.954 2.623 -1.760
N 1.060 -1.641 0.039
N 0.847 -1.892 -2.718
C -2.197 0.396 -0.423
C 1.379 -2.861 -1.970
H 1.728 -3.744 -2.485
C -3.531 0.985 -0.767
H 0.104 3.447 0.480
S -4.060 -0.727 1.386

Structure: CS[C@]1(Cl)C[C@H]1N[C@@](F)(c1nc(C(F)(F)F)cnc1O)C(C)(C)C

42
C14H18ClF4N3OS
H 0.721 -0.102 3.618
H 1.709 2.237 0.236
C 0.761 2.013 -0.229
C 0.890 -0.972 -0.407
S -1.662 3.297 -0.923
H -0.932 0.956 0.083
C 0.721 2.103 -1.744
H -1.755 -1.602 0.410
H 1.460 -2.909 -3.603
H -0.167 -2.820 2.919
C 2.063 -1.738 -0.639
C 0.580 -0.150 0.850
H 1.633 2.360 -2.262
C 1.293 -2.364 -2.686
F 1.794 0.152 1.443
C 0.098 3.180 -0.898
H -2.228 -0.162 1.323
H -1.455 4.891 0.860
O 3.024 -1.819 0.287
F -2.119 -2.070 -2.950
C 0.357 -2.321 2.104
N -0.043 1.110 0.544
N -0.052 -0.959 -1.330
H -3.006 4.028 0.873
Cl 0.963 4.722 -0.803
H -0.670 0.831 3.058
H 1.409 -2.237 2.372
C -1.706 -1.117 1.383
F -0.696 -2.274 -4.557
C 0.137 -1.650 -2.458
H -1.538 3.217 1.477
H 0.034 1.458 -2.272
H 3.705 -2.389 -0.092
C -1.931 3.920 0.747
C -0.279 -0.175 3.197
F -1.229 -0.318 -3.823
C -0.985 -1.578 -3.454
H 0.271 -2.957 1.222
H -2.246 -1.738 2.098
H -0.915 -0.703 3.909
C -0.269 -0.944 1.875
N 2.257 -2.405 -1.761

Structure: CS[C@]1(Cl)C[C@@H]1N[C@](F)(c1nc(C(F)(F)F)cnc1O)C(C)(C)C

42
C14H18ClF4N3OS
N 0.402 -2.359 -0.517
H -1.304 -2.399 1.471
H 1.688 4.930 -0.263
H 0.243 5.320 0.691
Cl 2.179 3.411 -2.685
H -2.515 -2.035 0.244
H -0.793 1.852 -0.134
H -3.472 0.532 1.628
H 0.379 1.432 -3.683
C -0.569 -0.171 -0.113
H 0.942 3.688 0.777
C -0.880 0.111 2.397
H -3.227 0.456 -0.118
N 2.775 -1.743 0.790
F 0.028 -5.174 -0.429
N -0.053 1.168 -0.246
F -1.285 -0.514 -1.256
F 0.894 -4.537 -2.290
F 2.138 -5.436 -0.778
C -2.087 -1.699 1.185
C 0.592 -1.157 -0.007
C 1.380 -3.254 -0.382
H 3.339 -3.689 0.401
H -2.861 -1.730 1.952
C -0.065 1.759 -2.755
C -1.558 -0.267 1.081
H 1.328 0.943 0.886
C 1.106 -4.608 -0.976
S -0.341 4.086 -1.230
H -2.459 1.727 0.849
C 1.816 -0.844 0.647
C 0.752 4.541 0.129
H 1.602 0.920 -1.557
C 2.557 -2.956 0.278
O 2.075 0.362 1.152
C 0.651 2.847 -2.003
H -1.604 0.006 3.205
C -2.742 0.673 0.832
H -0.037 -0.540 2.625
H -1.144 1.771 -2.722
H -0.528 1.142 2.397
C 0.657 1.438 -1.473

Structure: CS[C@]1(Cl)C[C@@H]1N[C@@](F)(c1nc(C(F)(F)F)cnc1O)C(C)(C)C